Computed reaction energies (isolated molecules, 298.15 K, ±3 kJ/mol)

{"reaction": "COC(=O)CC(F)C(F)F + chlorine, ClCl -> O=C(CC(F)C(F)F)OCCl + hydrogen chloride, Cl", "delta_h_kj_per_mol": -114}
{"reaction": "COC(=O)CC(F)C(F)F + methane, C -> CC(F)C(F)F + methyl acetate, COC(C)=O", "delta_h_kj_per_mol": 4}
{"reaction": "COC(=O)CC(F)NC(C)=O + chlorine, ClCl -> COC(=O)CC(F)NC(=O)CCl + hydrogen chloride, Cl", "delta_h_kj_per_mol": -98}
{"reaction": "COC(=O)CC(F)NC(C)=O + methane, C -> CCC(F)NC(C)=O + methyl formate, COC=O", "delta_h_kj_per_mol": 45}
{"reaction": "COC(=O)CC(F)OC + chlorine, ClCl -> COC(=O)C(Cl)C(F)OC + hydrogen chloride, Cl", "delta_h_kj_per_mol": -98}
{"reaction": "COC(=O)CC(F)OC + chlorine, ClCl -> COC(=O)CC(F)OCCl + hydrogen chloride, Cl", "delta_h_kj_per_mol": -126}
{"reaction": "COC(=O)CC(F)S + chlorine, ClCl -> O=C(CC(F)S)OCCl + hydrogen chloride, Cl", "delta_h_kj_per_mol": -110}
{"reaction": "COC(=O)CC(F)S + water, O -> methanol, CO + O=C(O)CC(F)S", "delta_h_kj_per_mol": 22}
{"reaction": "COC(F)CC(C)=O + chlorine, ClCl -> CC(=O)CC(F)OCCl + hydrogen chloride, Cl", "delta_h_kj_per_mol": -126}
{"reaction": "COC(F)CC(C)=O + water, O -> COC(F)CC(C)(O)O", "delta_h_kj_per_mol": -33}
{"reaction": "COC(F)CCC(C)=O + methanol, CO -> COC(F)CCC(C)(O)OC", "delta_h_kj_per_mol": -33}
{"reaction": "COC(F)CCC(C)=O + hydrogen, [H][H] -> COC(F)CCC(C)O", "delta_h_kj_per_mol": -57}